Computed bond dissociation enthalpy by substituent (gas phase, 298.15 K, ±0.5 kcal/mol):

substituent: molecule, product, bond dissociation enthalpy (kcal/mol)
formyl: NCCOC(=O)NCC=O, NCCOC(=O)N[CH]C=O + [H], 79.3
vinyl: C=CCNC(=O)OCCN, C=C[CH]NC(=O)OCCN + [H], 79.3
acetyl: CC(=O)CNC(=O)OCCN, CC(=O)[CH]NC(=O)OCCN + [H], 80.9
ethynyl: C#CCNC(=O)OCCN, C#C[CH]NC(=O)OCCN + [H], 82.0
phenyl: NCCOC(=O)NCc1ccccc1, NCCOC(=O)N[CH]c1ccccc1 + [H], 83.2
carboxy: NCCOC(=O)NCC(=O)O, NCCOC(=O)N[CH]C(=O)O + [H], 83.4
methoxycarbonyl: COC(=O)CNC(=O)OCCN, COC(=O)[CH]NC(=O)OCCN + [H], 84.2
carbamoyl: NCCOC(=O)NCC(N)=O, NCCOC(=O)N[CH]C(N)=O + [H], 84.6
cyano: N#CCNC(=O)OCCN, N#C[CH]NC(=O)OCCN + [H], 84.7
nitro: NCCOC(=O)NC[N+](=O)[O-], NCCOC(=O)N[CH][N+](=O)[O-] + [H], 88.8
methylthio: CSCNC(=O)OCCN, CS[CH]NC(=O)OCCN + [H], 92.3
aminomethyl: NCCNC(=O)OCCN, NC[CH]NC(=O)OCCN + [H], 92.6
mercapto: NCCOC(=O)NCS, NCCOC(=O)N[CH]S + [H], 92.6
cyclopropyl: NCCOC(=O)NCC1CC1, NCCOC(=O)N[CH]C1CC1 + [H], 93.2
methyl: CCNC(=O)OCCN, C[CH]NC(=O)OCCN + [H], 93.4
methylsulfonyl: CS(=O)(=O)CNC(=O)OCCN, CS(=O)(=O)[CH]NC(=O)OCCN + [H], 93.7
H: CNC(=O)OCCN, [CH2]NC(=O)OCCN + [H], 94.0
ethyl: CCCNC(=O)OCCN, CC[CH]NC(=O)OCCN + [H], 94.2
benzyl: NCCOC(=O)NCCc1ccccc1, NCCOC(=O)N[CH]Cc1ccccc1 + [H], 94.2
dimethylamino: CN(C)CNC(=O)OCCN, CN(C)[CH]NC(=O)OCCN + [H], 94.3
amino: NCCOC(=O)NCN, N[CH]NC(=O)OCCN + [H], 94.3
acetamido: CC(=O)NCNC(=O)OCCN, CC(=O)N[CH]NC(=O)OCCN + [H], 94.4
hydroxy: NCCOC(=O)NCO, NCCOC(=O)N[CH]O + [H], 94.6
isopropyl: CC(C)CNC(=O)OCCN, CC(C)[CH]NC(=O)OCCN + [H], 94.6
tert-butyl: CC(C)(C)CNC(=O)OCCN, CC(C)(C)[CH]NC(=O)OCCN + [H], 95.1
hydroxymethyl: NCCOC(=O)NCCO, NCCOC(=O)N[CH]CO + [H], 95.3
methoxy: COCNC(=O)OCCN, CO[CH]NC(=O)OCCN + [H], 95.7
chloro: NCCOC(=O)NCCl, NCCOC(=O)N[CH]Cl + [H], 95.8
trifluoromethyl: NCCOC(=O)NCC(F)(F)F, NCCOC(=O)N[CH]C(F)(F)F + [H], 96.1
bromo: NCCOC(=O)NCBr, NCCOC(=O)N[CH]Br + [H], 96.8
acetoxy: CC(=O)OCNC(=O)OCCN, CC(=O)O[CH]NC(=O)OCCN + [H], 98.9
fluoro: NCCOC(=O)NCF, NCCOC(=O)N[CH]F + [H], 99.4

4-aminophenyl: CC(=O)OC(CC#N)Cc1ccc(N)cc1, CC(=O)OC([CH]c1ccc(N)cc1)CC#N + [H], 90.9
dimethylamino: CC(=O)OC(CC#N)CN(C)C, CC(=O)OC([CH]N(C)C)CC#N + [H], 91.6
methoxycarbonyl: COC(=O)CC(CC#N)OC(C)=O, COC(=O)[CH]C(CC#N)OC(C)=O + [H], 96.7
allyl: C=CCCC(CC#N)OC(C)=O, C=CC[CH]C(CC#N)OC(C)=O + [H], 100.9
methylsulfonyl: CC(=O)OC(CC#N)CS(C)(=O)=O, CC(=O)OC([CH]S(C)(=O)=O)CC#N + [H], 101.3
methoxymethyl: COCCC(CC#N)OC(C)=O, COC[CH]C(CC#N)OC(C)=O + [H], 101.3
H: CC(=O)OC(C)CC#N, [CH2]C(CC#N)OC(C)=O + [H], 103.8

aminomethyl: NCc1cccc(C(=O)OCc2ccccc2)c1, NCc1c[c]cc(C(=O)OCc2ccccc2)c1 + [H], 112.6
ethyl: CCc1cccc(C(=O)OCc2ccccc2)c1, CCc1c[c]cc(C(=O)OCc2ccccc2)c1 + [H], 112.7
amino: Nc1cccc(C(=O)OCc2ccccc2)c1, Nc1c[c]cc(C(=O)OCc2ccccc2)c1 + [H], 112.7
methyl: Cc1cccc(C(=O)OCc2ccccc2)c1, Cc1c[c]cc(C(=O)OCc2ccccc2)c1 + [H], 112.7
hydroxymethyl: O=C(OCc1ccccc1)c1cccc(CO)c1, O=C(OCc1ccccc1)c1c[c]cc(CO)c1 + [H], 112.8
vinyl: C=Cc1cccc(C(=O)OCc2ccccc2)c1, C=Cc1c[c]cc(C(=O)OCc2ccccc2)c1 + [H], 112.8
methylthio: CSc1cccc(C(=O)OCc2ccccc2)c1, CSc1c[c]cc(C(=O)OCc2ccccc2)c1 + [H], 112.8
methoxy: COc1cccc(C(=O)OCc2ccccc2)c1, COc1c[c]cc(C(=O)OCc2ccccc2)c1 + [H], 112.8
H: O=C(OCc1ccccc1)c1ccccc1, O=C(OCc1ccccc1)c1c[c]ccc1 + [H], 112.9
mercapto: O=C(OCc1ccccc1)c1cccc(S)c1, O=C(OCc1ccccc1)c1c[c]cc(S)c1 + [H], 112.9
hydroxy: O=C(OCc1ccccc1)c1cccc(O)c1, O=C(OCc1ccccc1)c1c[c]cc(O)c1 + [H], 112.9
bromo: O=C(OCc1ccccc1)c1cccc(Br)c1, O=C(OCc1ccccc1)c1c[c]cc(Br)c1 + [H], 113.1
formyl: O=Cc1cccc(C(=O)OCc2ccccc2)c1, O=Cc1c[c]cc(C(=O)OCc2ccccc2)c1 + [H], 113.1
ethynyl: C#Cc1cccc(C(=O)OCc2ccccc2)c1, C#Cc1c[c]cc(C(=O)OCc2ccccc2)c1 + [H], 113.1
chloro: O=C(OCc1ccccc1)c1cccc(Cl)c1, O=C(OCc1ccccc1)c1c[c]cc(Cl)c1 + [H], 113.2
fluoro: O=C(OCc1ccccc1)c1cccc(F)c1, O=C(OCc1ccccc1)c1c[c]cc(F)c1 + [H], 113.3
cyano: N#Cc1cccc(C(=O)OCc2ccccc2)c1, N#Cc1c[c]cc(C(=O)OCc2ccccc2)c1 + [H], 113.6